Effects of one substituent (computed, gas phase, 298.15 K, machine-learned potential, ±0.03 eV)

Addition of methanol to the carbonyl group with CO:

methylsulfonyl: CS(=O)(=O)CC(=O)COC(F)(F)F | COC(O)(COC(F)(F)F)CS(C)(=O)=O | -0.681
fluoromethyl: O=C(CCF)COC(F)(F)F | COC(O)(CCF)COC(F)(F)F | -0.588
hydroxy: O=C(CO)COC(F)(F)F | COC(O)(CO)COC(F)(F)F | -0.548
acetoxy: CC(=O)OCC(=O)COC(F)(F)F | COC(O)(COC(C)=O)COC(F)(F)F | -0.499
isopropenyl: C=C(C)CC(=O)COC(F)(F)F | C=C(C)CC(O)(COC(F)(F)F)OC | -0.490
H: CC(=O)COC(F)(F)F | COC(C)(O)COC(F)(F)F | -0.476

Deprotonation enthalpy:

substituent: molecule | product | deprotonation enthalpy (eV)
nitro: C=CC(OC(=O)C[N+](=O)[O-])C1CCC1 | C=CC(OC(=O)[CH-][N+](=O)[O-])C1CCC1 | 14.579
acetyl: C=CC(OC(=O)CC(C)=O)C1CCC1 | C=CC(OC(=O)[CH-]C(C)=O)C1CCC1 | 14.731
4-methylphenyl: C=CC(OC(=O)Cc1ccc(C)cc1)C1CCC1 | C=CC(OC(=O)[CH-]c1ccc(C)cc1)C1CCC1 | 15.331
cyanomethyl: C=CC(OC(=O)CCC#N)C1CCC1 | C=CC(OC(=O)[CH-]CC#N)C1CCC1 | 15.374
phenoxy: C=CC(OC(=O)COc1ccccc1)C1CCC1 | C=CC(OC(=O)[CH-]Oc1ccccc1)C1CCC1 | 15.631
benzyl: C=CC(OC(=O)CCc1ccccc1)C1CCC1 | C=CC(OC(=O)[CH-]Cc1ccccc1)C1CCC1 | 15.812
ethyl: C=CC(OC(=O)CCC)C1CCC1 | C=CC(OC(=O)[CH-]CC)C1CCC1 | 15.957
H: C=CC(OC(C)=O)C1CCC1 | C=CC(OC([CH2-])=O)C1CCC1 | 15.965

Imine formation with methylamine with CN:

substituent: molecule | product | reaction enthalpy (eV)
nitro: O=C(CC1CC1)C[N+](=O)[O-] | CN=C(CC1CC1)C[N+](=O)[O-] + O | -0.111
bromo: O=C(CBr)CC1CC1 | CN=C(CBr)CC1CC1 + O | -0.084
methylsulfonyl: CS(=O)(=O)CC(=O)CC1CC1 | CN=C(CC1CC1)CS(C)(=O)=O + O | -0.067
methoxy: COCC(=O)CC1CC1 | CN=C(COC)CC1CC1 + O | -0.047
fluoro: O=C(CF)CC1CC1 | CN=C(CF)CC1CC1 + O | -0.045
hydroxymethyl: O=C(CCO)CC1CC1 | CN=C(CCO)CC1CC1 + O | -0.035
ethynyl: C#CCC(=O)CC1CC1 | C#CCC(CC1CC1)=NC + O | -0.027
carbamoyl: NC(=O)CC(=O)CC1CC1 | CN=C(CC(N)=O)CC1CC1 + O | -0.020
acetamido: CC(=O)NCC(=O)CC1CC1 | CN=C(CNC(C)=O)CC1CC1 + O | -0.014
methylthio: CSCC(=O)CC1CC1 | CN=C(CSC)CC1CC1 + O | -0.006
H: CC(=O)CC1CC1 | CN=C(C)CC1CC1 + O | -0.002
vinyl: C=CCC(=O)CC1CC1 | C=CCC(CC1CC1)=NC + O | -0.002
amino: NCC(=O)CC1CC1 | CN=C(CN)CC1CC1 + O | 0.003
phenyl: O=C(Cc1ccccc1)CC1CC1 | CN=C(Cc1ccccc1)CC1CC1 + O | 0.012
cyclopropyl: O=C(CC1CC1)CC1CC1 | CN=C(CC1CC1)CC1CC1 + O | 0.020
isopropyl: CC(C)CC(=O)CC1CC1 | CN=C(CC(C)C)CC1CC1 + O | 0.030
methyl: CCC(=O)CC1CC1 | CCC(CC1CC1)=NC + O | 0.036
ethyl: CCCC(=O)CC1CC1 | CCCC(CC1CC1)=NC + O | 0.045
tert-butyl: CC(C)(C)CC(=O)CC1CC1 | CN=C(CC1CC1)CC(C)(C)C + O | 0.048
aminomethyl: NCCC(=O)CC1CC1 | CN=C(CCN)CC1CC1 + O | 0.094